Geometry, computed (gas phase, Å, at the energy minimum)

CCO[C@@H]1OC[C@H](C)[C@@H](N(N)C#N)[C@@H]1[N+](=O)[O-], C9H16N4O4

Rotational constants (GHz): 0.655, 0.370, 0.310

33
CCO[C@@H]1OC[C@H](C)[C@@H](N(N)C#N)[C@@H]1[N+](=O)[O-] C9H16N4O4
H 3.427 1.983 0.492
H -1.019 -0.462 1.661
H 0.172 -2.427 -1.107
C 0.027 -0.779 1.700
N 0.487 -0.059 -2.393
H -3.909 -0.792 -0.187
H 0.823 1.192 3.391
N 3.055 1.508 -0.323
O 0.841 -0.887 -3.222
H 1.973 0.041 1.483
N 1.690 1.849 -0.504
C -3.670 -1.597 -0.878
H 1.884 -0.726 -1.010
H -4.428 -2.372 -0.782
C 0.691 1.534 2.365
H -3.698 -1.203 -1.892
H 1.372 2.369 2.204
C -0.044 -1.531 -0.521
C 0.942 0.394 1.388
H 0.235 -1.170 2.693
N 1.103 4.262 -0.196
O -0.147 0.951 -2.629
C 1.360 3.135 -0.326
H -0.257 1.269 -0.189
C -2.308 -2.167 -0.573
O -1.355 -1.113 -0.712
O 0.240 -1.868 0.807
H -2.049 -2.970 -1.270
H -0.324 1.918 2.261
H -2.262 -2.569 0.441
H 3.562 1.833 -1.135
C 0.732 0.829 -0.065
C 0.855 -0.377 -0.972

CCO[C@@H]1OC[C@@H]2[C@@H](CC[C@@H]2NC(C)=O)[C@@H]1F, C12H20FNO3

Rotational constants (GHz): 0.734, 0.305, 0.249

37
CCO[C@@H]1OC[C@@H]2[C@@H](CC[C@@H]2NC(C)=O)[C@@H]1F C12H20FNO3
H -1.689 2.219 1.462
H 1.704 1.558 1.245
O 1.169 -0.920 2.599
O -0.557 1.386 -4.138
N -0.011 0.627 -2.079
H 2.224 -2.146 1.312
H -0.408 2.635 -2.013
H -2.595 2.515 -1.013
C 0.599 -0.704 -4.013
C -2.117 1.552 -1.205
H -0.301 -1.434 1.266
C 1.897 -2.124 2.353
C 1.090 -3.355 2.710
H -1.850 -0.326 -0.190
H -0.141 -1.239 -4.604
C -1.183 1.382 0.979
H 0.368 -0.126 -1.529
H 0.198 -3.447 2.091
C -0.047 0.530 -3.431
O 0.999 -0.198 0.399
H -2.576 1.113 -2.087
H 2.782 -2.055 2.980
C -0.611 1.761 -1.398
C -0.629 0.519 2.091
C 0.305 -0.576 1.571
H 0.086 2.992 0.235
H -1.423 0.047 2.671
H 1.007 -1.369 -3.254
H 1.957 1.345 -0.496
F 0.061 1.352 2.966
C 1.248 1.211 0.318
H -3.179 0.618 0.483
C -0.064 1.929 0.045
H 0.783 -3.315 3.753
H 1.691 -4.251 2.558
H 1.396 -0.392 -4.684
C -2.183 0.687 0.049

CCO[C@@H]1OC[C@@H]2[C@H](CC[C@@H]2NC(C)=O)[C@@H]1F, C12H20FNO3

Rotational constants (GHz): 0.778, 0.273, 0.222

37
CCO[C@@H]1OC[C@@H]2[C@H](CC[C@@H]2NC(C)=O)[C@@H]1F C12H20FNO3
F -1.401 1.574 -1.923
H 0.273 -1.251 -1.484
C 0.659 2.865 1.346
O -1.488 -0.908 -0.496
C 0.390 1.213 -0.420
H 2.651 -1.937 3.161
H -2.460 -3.764 -4.259
H 1.301 0.610 -0.324
H -0.680 -2.993 -2.669
C 0.727 2.687 -0.196
H 0.379 0.942 -2.586
C -0.658 -0.664 -1.606
H 2.310 1.108 2.129
H 2.614 -1.064 4.686
H 1.699 2.959 -0.603
H 0.044 -1.212 0.870
H -0.022 3.310 -0.683
C -0.517 0.873 0.759
H -1.564 -0.876 1.526
H -0.078 3.620 1.610
H -1.501 -2.456 -4.966
C 2.606 -0.945 3.606
H -2.299 -2.692 -2.020
O 0.225 -0.713 3.598
C 1.302 -0.302 3.200
N 1.399 0.742 2.335
H -0.413 1.610 2.809
C -0.267 0.806 -1.717
C -2.204 -2.709 -4.174
H -3.108 -2.120 -4.314
H 3.480 -0.378 3.293
H -1.451 1.428 0.634
C -0.858 -0.601 0.749
C -1.607 -2.427 -2.819
O -1.317 -1.034 -2.757
H 1.608 3.191 1.773
C 0.226 1.507 1.934

CCO[C@@H]1OC[C@@H]2[C@H](CC[C@H]2NC(C)=O)[C@@H]1F, C12H20FNO3

Rotational constants (GHz): 0.849, 0.246, 0.204

37
CCO[C@@H]1OC[C@@H]2[C@H](CC[C@H]2NC(C)=O)[C@@H]1F C12H20FNO3
H -0.252 -1.439 1.372
O -0.906 1.400 0.137
C 0.427 0.903 0.261
C -1.858 0.588 0.786
C 1.771 -1.289 -0.266
C 1.305 -2.711 -0.640
H -0.789 -2.868 -1.245
H 2.118 -1.257 0.768
H 0.722 0.853 1.316
H -0.474 -3.590 0.328
O 3.587 0.702 0.389
C 4.848 0.461 -1.631
H 2.994 -1.251 -2.000
C -3.221 2.415 1.315
C -4.655 2.864 1.198
H 5.770 0.057 -1.218
H -2.543 3.134 0.855
O -3.104 1.159 0.653
H -4.789 3.821 1.700
H 1.872 -3.467 -0.102
C -1.899 -0.826 0.213
H 4.953 1.540 -1.693
H 1.476 -2.879 -1.706
C 3.719 0.137 -0.685
F -2.297 -0.784 -1.112
N 2.873 -0.845 -1.090
H 4.698 0.050 -2.627
C -0.212 -2.761 -0.328
H 1.067 1.628 -0.233
H -5.324 2.135 1.653
C -0.506 -1.401 0.305
H -2.929 2.293 2.364
H 0.219 -0.377 -1.428
H -4.930 2.978 0.152
H -2.642 -1.411 0.758
H -1.579 0.506 1.854
C 0.492 -0.469 -0.371

CCO[C@@H]1OC[C@@H]2[C@H](O1)O[C@@]2(Cl)SC, C8H13ClO4S

Rotational constants (GHz): 1.471, 0.284, 0.265

27
CCO[C@@H]1OC[C@@H]2[C@H](O1)O[C@@]2(Cl)SC C8H13ClO4S
H 2.852 -3.430 1.295
Cl -1.357 3.077 0.556
H -3.273 2.331 -2.306
C -1.879 1.468 -0.007
O 0.408 -0.591 -0.870
H 2.085 -2.432 -0.858
H 0.154 -0.483 2.102
H -4.950 2.528 -1.752
H -3.679 3.588 -1.103
C -0.127 0.451 1.614
H 4.113 -3.558 0.064
C 3.541 -2.861 0.675
H -2.092 -0.376 1.216
C -3.905 2.587 -1.460
H 2.113 0.515 -0.741
H 3.470 -1.330 -0.843
O -1.202 1.116 -1.201
C 2.784 -1.903 -0.210
C -1.334 0.236 0.732
O 0.952 0.935 0.821
S -3.672 1.382 -0.145
C 1.427 0.005 -0.063
C -0.894 -0.200 -0.676
H 4.227 -2.321 1.324
H -1.515 -0.949 -1.160
O 2.069 -1.002 0.633
H -0.313 1.213 2.366

CCO[C@@H]1OC[C@H]2[C@@H](O1)O[C@@]2(Cl)SC, C8H13ClO4S

Rotational constants (GHz): 0.884, 0.403, 0.351

27
CCO[C@@H]1OC[C@H]2[C@@H](O1)O[C@@]2(Cl)SC C8H13ClO4S
O -0.560 0.007 2.417
H -0.031 -2.873 -0.589
H -1.189 1.335 -2.542
C -2.450 1.424 2.356
H -1.912 -0.031 0.854
H -0.853 1.383 0.899
O -0.412 -0.889 -1.125
H 2.305 -2.095 -1.148
H -1.959 2.140 3.012
C 1.621 -1.360 -0.734
H -0.181 1.086 -3.997
C -0.255 1.590 -3.038
H 1.016 -1.159 2.647
O 1.247 0.153 1.085
Cl 0.855 -1.442 -3.375
C 0.245 -1.870 -0.275
H 2.805 -1.208 1.045
C 2.252 -0.544 0.371
C -1.436 0.696 1.511
C 0.802 -0.581 -1.775
H -3.013 0.722 2.968
H 2.938 0.207 -0.015
H -3.147 1.962 1.715
C 0.446 -0.696 1.839
H -0.200 2.666 -3.181
S 1.140 1.160 -1.984
O -0.074 -1.781 1.057